Computed geometry (gas phase, Å, at the energy minimum)

CN1CC[C@H]2CCCCCC[C@]21C=O, C12H21NO:

35
CN1CC[C@H]2CCCCCC[C@]21C=O
H 1.23 2.24 0.57
H -3.13 0.45 0.12
H -0.90 -3.16 -1.72
H -2.96 -1.61 -0.90
C 0.88 1.04 2.31
O -2.25 0.47 -2.49
N -0.86 -1.32 -0.77
C 1.82 1.66 1.28
H 0.30 -0.91 1.52
H 2.45 2.39 1.80
H -2.74 -0.34 1.65
C 2.72 0.69 0.53
H -1.31 -1.82 -2.80
C -1.02 0.53 0.61
H -2.17 -2.35 0.50
H 0.37 -2.09 -2.28
C -0.67 -2.12 -1.97
C -1.38 0.91 -1.78
H -0.83 -0.17 2.62
H -1.13 1.62 0.67
C -0.15 0.04 1.79
C -2.18 -1.47 -0.15
H 1.62 -1.15 0.12
C 0.91 0.34 -1.25
H 0.98 -0.03 -2.28
H 2.78 -0.70 -1.09
H -1.13 1.99 -1.80
H 3.42 1.29 -0.06
C 2.03 -0.29 -0.41
H 0.35 1.85 2.82
H 1.48 0.54 3.08
C -0.53 0.09 -0.80
H 3.33 0.13 1.25
H 1.07 1.42 -1.33
C -2.39 -0.17 0.63

Rotational constants (GHz): 1.092, 0.574, 0.504

CN1CC[C@H]2CCCCCC[C@@]21C=O, C12H21NO:

35
CN1CC[C@H]2CCCCCC[C@@]21C=O
H 1.56 2.09 -1.69
H 3.38 -2.13 -0.46
C 2.29 -2.18 -0.53
H 2.04 -2.71 -1.46
H -2.11 -0.08 2.70
C 2.25 0.01 -1.55
C 0.15 0.81 -0.65
H -3.15 1.74 -0.10
C 0.29 -0.70 -0.38
C -0.24 -1.18 0.97
H 0.25 -2.13 1.19
H 0.19 -0.84 3.04
C -1.75 1.68 1.55
H 0.83 0.40 2.01
H 1.94 -2.78 0.31
O -1.37 -2.13 -1.42
C -2.26 1.18 0.18
C -0.05 -0.24 2.16
C -1.28 0.60 2.52
H -0.96 2.42 1.40
H 3.22 0.44 -1.27
C -0.37 -1.46 -1.51
N 1.76 -0.84 -0.46
H 0.70 0.98 -2.74
H 0.51 1.30 0.26
H -1.29 -1.43 0.86
H -2.56 2.22 2.04
H 0.14 -1.37 -2.49
H 2.41 -0.56 -2.47
C -1.25 1.33 -0.95
H -1.64 0.85 -1.86
H -1.08 1.09 3.48
H -1.15 2.40 -1.19
H -2.57 0.14 0.27
C 1.17 1.08 -1.76

Rotational constants (GHz): 0.986, 0.575, 0.543

CN1CC[C@H]2CCCN[C@H]2C1, C9H18N2:

29
CN1CC[C@H]2CCCN[C@H]2C1
C -2.41 -2.38 -0.15
H -0.61 1.10 -2.42
C 0.24 1.84 0.06
C -1.59 -0.47 -1.33
H -2.12 -3.28 0.39
H -0.63 1.62 0.67
C -0.34 0.21 -1.85
H -2.98 -2.68 -1.03
H -3.07 -1.78 0.50
C -0.46 -1.25 0.60
H 1.48 -1.32 -0.29
H -2.22 -0.78 -2.16
H -1.03 -0.56 1.24
H 0.16 -0.48 -2.53
H 2.00 3.04 0.47
N -1.23 -1.66 -0.56
H -2.18 0.22 -0.71
C 2.32 1.07 1.29
H 2.01 -0.85 1.89
C 0.86 -0.58 0.22
H 3.06 0.95 0.49
C 0.64 0.60 -0.74
H -0.24 -2.14 1.21
N 1.48 -0.11 1.47
H 1.60 0.82 -1.22
H 2.86 1.25 2.21
H 1.03 2.69 1.89
C 1.41 2.27 0.97
H -0.04 2.64 -0.61

Rotational constants (GHz): 2.191, 0.793, 0.666